Vibrations, computed (isolated molecules, harmonic):

NS(=O)(=O)[C@@H]1CC[C@@H]2N(COc3cncnc3CCO)CC[C@]21Cl, C14H21ClN4O4S:

Vibrational wavenumbers, cm⁻¹: 12, 19, 22, 49, 57, 69, 80, 102, 124, 129, 142, 165, 188, 207, 208, 228, 231, 252, 273, 298, 300, 304, 350, 353, 375, 405, 447, 461, 486, 508, 524, 552, 561, 565, 587, 597, 605, 618, 628, 664, 667, 699, 747, 767, 783, 815, 857, 862, 883, 909, 914, 922, 944, 955, 959, 976, 978, 1005, 1010, 1061, 1068, 1073, 1078, 1100, 1106, 1134, 1139, 1159, 1167, 1174, 1189, 1195, 1217, 1219, 1232, 1233, 1235, 1256, 1258, 1261, 1288, 1290, 1294, 1305, 1310, 1327, 1340, 1350, 1363, 1380, 1384, 1404, 1415, 1415, 1436, 1445, 1455, 1461, 1492, 1494, 1499, 1512, 1514, 1515, 1529, 1583, 1602, 1622, 2871, 2977, 3017, 3019, 3038, 3049, 3064, 3077, 3078, 3079, 3090, 3102, 3103, 3126, 3146, 3153, 3197, 3214, 3522, 3637, 3755
Zero-point energy: 9.937 eV
Entropy at 298.15 K (vibrations below 60 cm^-1 counted as 60): 663.7 J/(mol K)
Rotational constants (GHz): 0.580, 0.086, 0.084

NS(=O)(=O)[C@@H]1CC[C@@H]2N[C@@]2(C(F)(F)F)C1, C7H11F3N2O2S:

Vibrational wavenumbers, cm⁻¹: 47, 53, 72, 156, 166, 193, 205, 233, 259, 274, 290, 329, 368, 388, 418, 433, 455, 496, 511, 522, 545, 573, 613, 622, 628, 747, 774, 789, 853, 861, 907, 921, 939, 976, 999, 1051, 1058, 1080, 1084, 1134, 1159, 1167, 1178, 1187, 1205, 1220, 1255, 1264, 1282, 1308, 1322, 1340, 1351, 1374, 1403, 1427, 1478, 1502, 1506, 1523, 1593, 3049, 3078, 3083, 3084, 3089, 3136, 3137, 3156, 3521, 3549, 3664
Zero-point energy: 5.369 eV
Entropy at 298.15 K (vibrations below 60 cm^-1 counted as 60): 485.5 J/(mol K)
Rotational constants (GHz): 1.017, 0.390, 0.357

NS(=O)(=O)[C@@H]1CC[C@@H]2N[C@]2(C(F)(F)F)C1, C7H11F3N2O2S:

Vibrational wavenumbers, cm⁻¹: 46, 51, 81, 115, 132, 187, 220, 235, 241, 268, 303, 323, 370, 400, 406, 427, 448, 479, 518, 554, 566, 594, 596, 634, 678, 750, 773, 838, 873, 891, 905, 933, 975, 983, 1006, 1047, 1086, 1105, 1116, 1140, 1173, 1176, 1190, 1205, 1214, 1223, 1249, 1297, 1307, 1324, 1346, 1370, 1384, 1396, 1405, 1422, 1478, 1490, 1496, 1507, 1593, 3039, 3040, 3067, 3068, 3089, 3125, 3129, 3162, 3515, 3541, 3654
Zero-point energy: 5.391 eV
Entropy at 298.15 K (vibrations below 60 cm^-1 counted as 60): 489.2 J/(mol K)
Rotational constants (GHz): 1.035, 0.332, 0.291

NS(=O)(=O)[C@@H]1CC[C@H]2N[C@]2(C(F)(F)F)C1, C7H11F3N2O2S:

Vibrational wavenumbers, cm⁻¹: 41, 63, 68, 132, 157, 192, 204, 245, 268, 276, 300, 328, 360, 398, 412, 441, 488, 506, 515, 530, 565, 578, 620, 625, 650, 735, 776, 810, 832, 881, 906, 925, 943, 979, 999, 1038, 1061, 1089, 1092, 1129, 1160, 1168, 1174, 1185, 1198, 1224, 1242, 1259, 1279, 1314, 1326, 1339, 1374, 1389, 1405, 1431, 1488, 1502, 1514, 1533, 1593, 3054, 3068, 3076, 3079, 3114, 3124, 3132, 3153, 3520, 3536, 3648
Zero-point energy: 5.378 eV
Entropy at 298.15 K (vibrations below 60 cm^-1 counted as 60): 486.0 J/(mol K)
Rotational constants (GHz): 1.070, 0.358, 0.334